Vibrations, computed (gas phase, harmonic)

C[S@@](=O)[C@H]1N[C@H]1Br, C3H6BrNOS

Harmonic vibrations (cm^-1): 52, 96, 171, 221, 262, 306, 343, 392, 461, 609, 700, 733, 886, 901, 938, 950, 969, 1070, 1114, 1160, 1174, 1230, 1317, 1328, 1381, 1459, 1474, 3043, 3133, 3151, 3160, 3195, 3525
Zero-point energy: 244.7 kJ/mol
Entropy at 298.15 K (vibrations below 60 cm^-1 counted as 60): 382.7 J/(mol K)
Rotational constants (GHz): 2.960, 0.823, 0.720

CC(=O)c1cccc(C(=O)C[N+](=O)[O-])c1, C10H9NO4

Harmonic vibrations (cm^-1): 32, 43, 54, 76, 83, 137, 168, 174, 179, 224, 321, 336, 414, 426, 447, 471, 500, 564, 580, 597, 640, 671, 700, 704, 806, 819, 879, 937, 956, 958, 983, 1007, 1016, 1018, 1029, 1049, 1100, 1123, 1188, 1218, 1230, 1302, 1318, 1349, 1369, 1395, 1412, 1454, 1466, 1478, 1488, 1519, 1627, 1633, 1649, 1750, 1767, 3047, 3098, 3118, 3168, 3169, 3195, 3202, 3208, 3217
Zero-point energy: 468.1 kJ/mol
Entropy at 298.15 K (vibrations below 60 cm^-1 counted as 60): 496.9 J/(mol K)
Rotational constants (GHz): 1.204, 0.300, 0.250

COC(=O)c1cncc2cncnc12, C9H7N3O2

Harmonic vibrations (cm^-1): 35, 82, 94, 152, 168, 175, 219, 288, 329, 358, 405, 428, 472, 531, 558, 597, 666, 687, 769, 804, 838, 841, 894, 917, 961, 986, 997, 1018, 1074, 1090, 1146, 1184, 1216, 1220, 1248, 1289, 1322, 1358, 1391, 1415, 1431, 1455, 1479, 1497, 1506, 1518, 1611, 1619, 1652, 1779, 3068, 3151, 3154, 3156, 3185, 3194, 3198
Zero-point energy: 406.0 kJ/mol
Entropy at 298.15 K (vibrations below 60 cm^-1 counted as 60): 439.6 J/(mol K)
Rotational constants (GHz): 1.177, 0.588, 0.410

N#CC[C@@H](Cl)CCl, C4H5Cl2N

Harmonic vibrations (cm^-1): 54, 118, 155, 205, 280, 342, 372, 388, 629, 707, 771, 875, 915, 953, 1034, 1129, 1182, 1237, 1267, 1318, 1351, 1394, 1469, 1494, 2303, 3077, 3102, 3118, 3130, 3174
Zero-point energy: 224.6 kJ/mol
Entropy at 298.15 K (vibrations below 60 cm^-1 counted as 60): 371.2 J/(mol K)
Rotational constants (GHz): 2.052, 1.308, 0.920

CC(C)/C=C/OCc1ccc(C#N)cc1, C13H15NO

Harmonic vibrations (cm^-1): 26, 27, 39, 83, 106, 130, 163, 188, 230, 235, 269, 297, 304, 350, 379, 406, 423, 458, 468, 511, 548, 557, 622, 653, 708, 738, 827, 829, 846, 859, 876, 930, 960, 970, 972, 973, 994, 1000, 1039, 1050, 1129, 1139, 1153, 1195, 1208, 1210, 1221, 1236, 1293, 1300, 1317, 1336, 1344, 1348, 1390, 1401, 1404, 1419, 1445, 1493, 1496, 1498, 1508, 1516, 1548, 1615, 1662, 1708, 2280, 3026, 3027, 3028, 3030, 3096, 3098, 3104, 3116, 3118, 3164, 3176, 3193, 3199, 3209, 3213
Zero-point energy: 655.9 kJ/mol
Entropy at 298.15 K (vibrations below 60 cm^-1 counted as 60): 510.2 J/(mol K)
Rotational constants (GHz): 0.912, 0.318, 0.270

CC(C)/C=C\OCc1ccc(C#N)cc1, C13H15NO

Harmonic vibrations (cm^-1): 13, 28, 45, 54, 98, 115, 156, 206, 234, 248, 256, 265, 318, 357, 383, 406, 423, 425, 508, 548, 555, 580, 651, 696, 706, 737, 781, 826, 840, 845, 859, 932, 941, 950, 972, 975, 988, 995, 1039, 1053, 1124, 1138, 1140, 1186, 1195, 1201, 1219, 1234, 1259, 1302, 1320, 1336, 1343, 1357, 1394, 1401, 1418, 1436, 1448, 1494, 1497, 1498, 1509, 1517, 1547, 1614, 1662, 1722, 2280, 3017, 3026, 3028, 3056, 3097, 3098, 3105, 3110, 3118, 3141, 3169, 3178, 3198, 3209, 3212
Zero-point energy: 655.3 kJ/mol
Entropy at 298.15 K (vibrations below 60 cm^-1 counted as 60): 513.6 J/(mol K)
Rotational constants (GHz): 1.072, 0.297, 0.246